# Reaction enthalpies from bond strengths, calculated (isolated molecules, 298.15 K, bond dissociation enthalpies in kJ/mol, machine-learned potential, ±2 kJ/mol)

CC(=O)c1ncno1 + CCl -> C + O=C(CCl)c1ncno1
Broken: H-C in CC(=O)c1ncno1 400, C-Cl in CCl 350
Formed: H-C in C 438, C-Cl in O=C(CCl)c1ncno1 305
ΔH = 750 - 743 = 7 kJ/mol